# Tautomers, computed (isolated molecules, 298.15 K, from a machine-learned potential, ±0.3 kcal/mol)

tautomer A: tautomer B, ΔH (A to B) (kcal/mol), ΔG (A to B) (kcal/mol)
- OC=CC(O)O: O=CCC(O)O, -6.7, -6.8